# Computed conformers (isolated molecules, atoms numbered as in the SMILES, hydrogens last, from a machine-learned potential, ±0.1 kcal/mol)

## N=C(CCN)c1ccc(F)cc1

conformer,shape,energy above the lowest (kcal/mol)
1,N1-C2-C3-C4 -101°; C2-C3-C4-N5 61°; C3-C4-N5-H18 60°; N1-C2-C6-C7 -174°,0.00
2,N1-C2-C3-C4 -14°; C2-C3-C4-N5 67°; C3-C4-N5-H18 178°; N1-C2-C6-C7 11°; hydrogen bond N1-H···N5 2.21 Å,0.09
3,N1-C2-C3-C4 78°; C2-C3-C4-N5 67°; C3-C4-N5-H18 -68°; N1-C2-C6-C7 -166°,0.44
4,N1-C2-C3-C4 -103°; C2-C3-C4-N5 -175°; C3-C4-N5-H18 -65°; N1-C2-C6-C7 6°,0.44
5,N1-C2-C3-C4 -102°; C2-C3-C4-N5 178°; C3-C4-N5-H18 -173°; N1-C2-C6-C7 -174°,0.76

## N=C(CCN)c1ccc(N)cc1

conformer,shape,energy above the lowest (kcal/mol)
1,N1-C2-C3-C4 -98°; C2-C3-C4-N5 63°; C3-C4-N5-H18 -64°; N1-C2-C6-C7 2°; C8-C9-N10-H22 -25°,0.00
2,N1-C2-C3-C4 -102°; C2-C3-C4-N5 -175°; C3-C4-N5-H18 -65°; N1-C2-C6-C7 -175°; C8-C9-N10-H22 -26°,1.00
3,N1-C2-C3-C4 81°; C2-C3-C4-N5 69°; C3-C4-N5-H18 -65°; N1-C2-C6-C7 9°; C8-C9-N10-H22 158°,1.01
4,N1-C2-C3-C4 113°; C2-C3-C4-N5 -61°; C3-C4-N5-H18 61°; N1-C2-C6-C7 152°; C8-C9-N10-H22 -157°,1.09
5,N1-C2-C3-C4 -101°; C2-C3-C4-N5 -180°; C3-C4-N5-H18 66°; N1-C2-C6-C7 -176°; C8-C9-N10-H22 157°,1.25

## N=C(CCN)c1ccc([N+](=O)[O-])cc1

conformer,shape,energy above the lowest (kcal/mol)
1,N1-C2-C3-C4 -95°; C2-C3-C4-N5 62°; C3-C4-N5-H20 -68°; N1-C2-C6-C7 -3°; C8-C9-N10-O11 178°,0.00
2,N1-C2-C3-C4 -16°; C2-C3-C4-N5 66°; C3-C4-N5-H20 179°; N1-C2-C6-C7 12°; C8-C9-N10-O11 -179°; hydrogen bond N1-H···N5 2.18 Å,0.06
3,N1-C2-C3-C4 75°; C2-C3-C4-N5 65°; C3-C4-N5-H20 171°; N1-C2-C6-C7 19°; C8-C9-N10-O11 -178°,0.71
4,N1-C2-C3-C4 -60°; C2-C3-C4-N5 -60°; C3-C4-N5-H20 79°; N1-C2-C6-C7 -42°; C8-C9-N10-O11 179°,1.10